# Reaction energies (calculated, gas phase, 298.15 K, ±2 kJ/mol)

{"reaction": "COC(=O)CNCN + ClCl -> COC(=O)CNC(N)Cl + Cl", "type": "chlorination of a saturated carbon", "reaction_enthalpy_kj_per_mol": -151, "gibbs_energy_of_reaction_kj_per_mol": -148, "log10_k": 25.9}
{"reaction": "COC(=O)CNCN + C -> CNCN + COC(C)=O", "type": "exchange of groups with methane", "reaction_enthalpy_kj_per_mol": 17, "gibbs_energy_of_reaction_kj_per_mol": 6, "log10_k": -1.0}
{"reaction": "COC(=O)CNCN + ClCl -> NCNCC(=O)OCCl + Cl", "type": "chlorination of a saturated carbon", "reaction_enthalpy_kj_per_mol": -112, "gibbs_energy_of_reaction_kj_per_mol": -108, "log10_k": 19.0}
{"reaction": "COC(=O)CNCN + C -> CCNCN + COC=O", "type": "exchange of groups with methane", "reaction_enthalpy_kj_per_mol": 40, "gibbs_energy_of_reaction_kj_per_mol": 31, "log10_k": -5.4}
{"reaction": "COCNCC(C)=O + C#N -> COCNCC(C)(O)C#N", "type": "addition of hydrogen cyanide to the carbonyl group", "reaction_enthalpy_kj_per_mol": -67, "gibbs_energy_of_reaction_kj_per_mol": -13, "log10_k": 2.2}
{"reaction": "COCNCC(C)=O + NO -> COCNCC(C)=NO + O", "type": "oxime formation", "reaction_enthalpy_kj_per_mol": -44, "gibbs_energy_of_reaction_kj_per_mol": -36, "log10_k": 6.4}
{"reaction": "COCNCC(C)=O + CN -> CN=C(C)CNCOC + O", "type": "imine formation with methylamine", "reaction_enthalpy_kj_per_mol": 1, "gibbs_energy_of_reaction_kj_per_mol": 5, "log10_k": -0.8}
{"reaction": "COCNCC(C)=O + O -> COCNCC(C)(O)O", "type": "hydration of the carbonyl group", "reaction_enthalpy_kj_per_mol": -39, "gibbs_energy_of_reaction_kj_per_mol": 16, "log10_k": -2.9}
{"reaction": "COCNCC(C)C + ClCl -> CC(C)CNCOCCl + Cl", "type": "chlorination of a saturated carbon", "reaction_enthalpy_kj_per_mol": -134, "gibbs_energy_of_reaction_kj_per_mol": -130, "log10_k": 22.8}
{"reaction": "COCNCC(C)C + C -> CCC + CCNCOC", "type": "exchange of groups with methane", "reaction_enthalpy_kj_per_mol": 18, "gibbs_energy_of_reaction_kj_per_mol": 11, "log10_k": -2.0}
{"reaction": "COCNCC(C)C + C -> CC(C)C + CNCOC", "type": "exchange of groups with methane", "reaction_enthalpy_kj_per_mol": 18, "gibbs_energy_of_reaction_kj_per_mol": 13, "log10_k": -2.3}
{"reaction": "COCNCC(C)C + ClCl -> COCNC(Cl)C(C)C + Cl", "type": "chlorination of a saturated carbon", "reaction_enthalpy_kj_per_mol": -145, "gibbs_energy_of_reaction_kj_per_mol": -142, "log10_k": 24.8}
{"reaction": "COCNCC=O + C#N -> COCNCC(O)C#N", "type": "addition of hydrogen cyanide to the carbonyl group", "reaction_enthalpy_kj_per_mol": -71, "gibbs_energy_of_reaction_kj_per_mol": -20, "log10_k": 3.5}
{"reaction": "COCNCC=O + O -> COCNCC(O)O", "type": "hydration of the carbonyl group", "reaction_enthalpy_kj_per_mol": -44, "gibbs_energy_of_reaction_kj_per_mol": 5, "log10_k": -0.9}
{"reaction": "COCNCC=O + C -> C=O + CCNCOC", "type": "exchange of groups with methane", "reaction_enthalpy_kj_per_mol": 45, "gibbs_energy_of_reaction_kj_per_mol": 39, "log10_k": -6.9}
{"reaction": "COCNCC=O + CO -> COCNCC(O)OC", "type": "addition of methanol to the carbonyl group", "reaction_enthalpy_kj_per_mol": -56, "gibbs_energy_of_reaction_kj_per_mol": -2, "log10_k": 0.4}
{"reaction": "COCNCN + ClCl -> COCNC(N)Cl + Cl", "type": "chlorination of a saturated carbon", "reaction_enthalpy_kj_per_mol": -151, "gibbs_energy_of_reaction_kj_per_mol": -150, "log10_k": 26.2}
{"reaction": "COCNCN + ClCl -> COC(Cl)NCN + Cl", "type": "chlorination of a saturated carbon", "reaction_enthalpy_kj_per_mol": -147, "gibbs_energy_of_reaction_kj_per_mol": -147, "log10_k": 25.7}
{"reaction": "COCNCN(C)C + ClCl -> COC(Cl)NCN(C)C + Cl", "type": "chlorination of a saturated carbon", "reaction_enthalpy_kj_per_mol": -153, "gibbs_energy_of_reaction_kj_per_mol": -150, "log10_k": 26.3}
{"reaction": "COCNCN(C)C + ClCl -> COCNC(Cl)N(C)C + Cl", "type": "chlorination of a saturated carbon", "reaction_enthalpy_kj_per_mol": -154, "gibbs_energy_of_reaction_kj_per_mol": -154, "log10_k": 27.0}
{"reaction": "COCNCNC(C)=O + ClCl -> COCNC(Cl)NC(C)=O + Cl", "type": "chlorination of a saturated carbon", "reaction_enthalpy_kj_per_mol": -126, "gibbs_energy_of_reaction_kj_per_mol": -124, "log10_k": 21.7}
{"reaction": "COCNCNC(C)=O + C -> CC + COCNCNC=O", "type": "exchange of groups with methane", "reaction_enthalpy_kj_per_mol": 43, "gibbs_energy_of_reaction_kj_per_mol": 41, "log10_k": -7.2}
{"reaction": "COCNCNC(C)=O + ClCl -> CC(=O)NCNCOCCl + Cl", "type": "chlorination of a saturated carbon", "reaction_enthalpy_kj_per_mol": -137, "gibbs_energy_of_reaction_kj_per_mol": -132, "log10_k": 23.1}
{"reaction": "COCNCNC(C)=O + O -> CC(=O)O + COCNCN", "type": "hydrolysis of the C(=O)-N bond", "reaction_enthalpy_kj_per_mol": 27, "gibbs_energy_of_reaction_kj_per_mol": 23, "log10_k": -4.0}
{"reaction": "COCNCS + ClCl -> COCNC(S)Cl + Cl", "type": "chlorination of a saturated carbon", "reaction_enthalpy_kj_per_mol": -119, "gibbs_energy_of_reaction_kj_per_mol": -119, "log10_k": 20.9}
{"reaction": "COCNCS + ClCl -> SCNCOCCl + Cl", "type": "chlorination of a saturated carbon", "reaction_enthalpy_kj_per_mol": -131, "gibbs_energy_of_reaction_kj_per_mol": -131, "log10_k": 22.9}